Tautomers (computed, gas phase, 298.15 K, ±0.4 to 0.9 kcal/mol):

tautomer A: tautomer B, ΔH (A to B) (kcal/mol), ΔG (A to B) (kcal/mol)
COP(=O)(CC=O)OC: COP(=O)(C=CO)OC, -1.3, -0.1
C=C(O)OCC(=N)c1ccco1: CC(=O)OCC(=N)c1ccco1, -25.7, -26.4
C=C(O)OC=C(N)c1ccco1: CC(=O)OCC(=N)c1ccco1, -27.0, -27.6
CC(=O)OC=C(N)c1ccco1: CC(=O)OCC(=N)c1ccco1, -1.6, -1.5
C=C(O)CCC(N)(C#N)C=O: CC(=O)CCC(N)(C#N)C=O, -13.1, -13.9
CC(O)=CCC(N)(C#N)C=O: CC(=O)CCC(N)(C#N)C=O, -7.4, -8.4
C#Cc1cc2c(Cl)cnc(N=C(C)O)c2c(CNC=O)c1C: C#Cc1cc2c(Cl)cnc(NC(C)=O)c2c(CNC=O)c1C, 0.0, -0.7
C#Cc1cc2c(Cl)cnc(NC(=C)O)c2c(CNC=O)c1C: C#Cc1cc2c(Cl)cnc(NC(C)=O)c2c(CNC=O)c1C, -19.8, -20.4
C#Cc1cc2c(Cl)cnc(N=C(C)O)c2c(CN=CO)c1C: C#Cc1cc2c(Cl)cnc(NC(C)=O)c2c(CNC=O)c1C, -14.7, -15.1
C#Cc1cc2c(Cl)c[nH]c(=NC(=C)O)c2c(CN=CO)c1C: C#Cc1cc2c(Cl)cnc(NC(C)=O)c2c(CNC=O)c1C, -36.9, -38.1